Calculated positions (Å), relaxed positions (Å), forces (meV/Å, ±9) and work on the way back, half of force times distance (meV), a distorted molecule. Atoms in the order of the SMILES, hydrogens last

O=C1OC[C@@H]1CF

12
positions, relaxed positions, forces, work
O 1.918 1.744 -0.062 1.886 1.621 -0.028 -4816 -4412 -1758 319
C 0.859 1.031 -0.402 0.870 1.093 -0.336 6047 6161 2943 321
O -0.227 1.614 -0.801 -0.241 1.654 -0.899 -3091 868 -2594 166
C -1.033 0.239 -0.978 -0.955 0.376 -0.886 4419 7059 18974 1529
C 0.277 -0.248 -0.289 0.277 -0.313 -0.293 1911 -8534 -2872 283
C 0.344 -1.029 1.107 0.167 -0.929 1.075 -12066 1521 -5392 1230
F -0.477 -0.070 1.797 -0.522 -0.068 1.913 884 -468 1123 45
H -1.790 0.284 -0.224 -1.815 0.434 -0.225 -996 25 -519 15
H -1.072 -0.048 -1.772 -1.234 0.086 -1.893 -1659 -5054 -16147 773
H 0.778 -1.039 -1.255 0.791 -0.992 -0.972 -833 2040 2977 464
H -0.500 -1.930 1.052 -0.380 -1.870 1.044 3371 1574 242 249
H 1.233 -1.026 1.416 1.156 -1.093 1.500 6830 -779 3024 -110

Sum of the work: 5282 meV. Energy above the relaxed shape: 5267 meV